Calculated electron affinities of radicals (gas phase, 298.15 K, machine-learned potential, ±0.5 kcal/mol)

radical: anion | electron affinity (kcal/mol)
- CCCCC(Cl)C[NH]: CCCCC(Cl)C[NH-] | 29.7
- [O]CC1CSCS1: [O-]CC1CSCS1 | 53.1
- C=Cc1cnc([S])nc1: C=Cc1cnc([S-])nc1 | 67.0